Heats of reaction (calculated, isolated molecules, 298.15 K, from a machine-learned potential, ±0.6 kcal/mol)

reaction: reaction enthalpy (kcal/mol)
- CS(=O)(=O)C1CC(Cl)CO1 + ClCl (chlorine) = CS(=O)(=O)C1CC(Cl)(Cl)CO1 + Cl (hydrogen chloride): -26.0
- CS(=O)(=O)C1CC(Cl)CO1 = CS(=O)(=O)C1C=CCO1 + Cl (hydrogen chloride): 14.8